Bond strengths (computed, gas phase, 298.15 K, ±0.5 kcal/mol):

**NCC1CCCC1N**

bond: radicals formed; bond dissociation enthalpy (kcal/mol)
C-C: [CH2]N + NC1[CH]CCC1; 80.7
C-N: NCC1[CH]CCC1 + [NH2]; 85.1
C-N: [NH2] + [CH2]C1CCCC1N; 86.1
C-H: NCC1CCC[C]1N + [H]; 88.9
C-H: N[CH]C1CCCC1N + [H]; 90.9
C-H: NCC1C[CH]CC1N + [H]; 96.3
C-H: NC[C]1CCCC1N + [H]; 96.5
C-H: NCC1[CH]CCC1N + [H]; 96.8
C-H: NCC1CC[CH]C1N + [H]; 97.0
N-H: [NH]CC1CCCC1N + [H]; 99.9
N-H: [NH]C1CCCC1CN + [H]; 100.5

**NCC1CCCC1O**

C-C: [CH2]N + OC1[CH]CCC1; 82.2
C-N: [NH2] + [CH2]C1CCCC1O; 87.9
C-H: NCC1CCC[C]1O + [H]; 91.2
C-H: N[CH]C1CCCC1O + [H]; 92.7
C-O: NCC1[CH]CCC1 + [OH]; 96.0
C-H: NC[C]1CCCC1O + [H]; 96.2
C-H: NCC1C[CH]CC1O + [H]; 96.3
C-H: NCC1[CH]CCC1O + [H]; 96.6
C-H: NCC1CC[CH]C1O + [H]; 97.6
N-H: [NH]CC1CCCC1O + [H]; 100.3
O-H: NCC1CCCC1[O] + [H]; 106.9

**NCC1CCCC1O[N+](=O)[O-]**

N-O: NCC1CCCC1[O] + O=[N+][O-]; 41.4
C-C: [CH2]N + O=[N+]([O-])OC1[CH]CCC1; 79.4
C-O: NCC1[CH]CCC1 + [O][N+](=O)[O-]; 83.1
C-N: [NH2] + [CH2]C1CCCC1O[N+](=O)[O-]; 85.7
C-H: N[CH]C1CCCC1O[N+](=O)[O-] + [H]; 92.1
C-H: NC[C]1CCCC1O[N+](=O)[O-] + [H]; 95.5
C-H: NCC1C[CH]CC1O[N+](=O)[O-] + [H]; 96.9
C-H: NCC1CC[CH]C1O[N+](=O)[O-] + [H]; 97.0
C-H: NCC1CCC[C]1O[N+](=O)[O-] + [H]; 97.7
C-H: NCC1[CH]CCC1O[N+](=O)[O-] + [H]; 97.7
N-H: [NH]CC1CCCC1O[N+](=O)[O-] + [H]; 99.9

**NCC1CCCC1S**

C-S: NCC1[CH]CCC1 + [SH]; 72.8
C-C: [CH2]N + SC1[CH]CCC1; 79.3
C-N: [NH2] + [CH2]C1CCCC1S; 85.6
S-H: NCC1CCCC1[S] + [H]; 86.6
C-H: NCC1CCC[C]1S + [H]; 90.0
C-H: N[CH]C1CCCC1S + [H]; 91.2
C-H: NC[C]1CCCC1S + [H]; 93.5
C-H: NCC1CC[CH]C1S + [H]; 95.8
C-H: NCC1[CH]CCC1S + [H]; 96.6
C-H: NCC1C[CH]CC1S + [H]; 96.7
N-H: [NH]CC1CCCC1S + [H]; 99.4

**O=C(O)C1CCCC1C(=O)O**

C-H: O=C(O)[C]1CCCC1C(=O)O + [H]; 88.1
C-C: O=[C]O + O=C(O)C1[CH]CCC1; 90.2
C-H: O=C(O)C1[CH]CCC1C(=O)O + [H]; 97.2
C-H: O=C(O)C1C[CH]CC1C(=O)O + [H]; 97.8
O-H: [O]C(=O)C1CCCC1C(=O)O + [H]; 109.3
C-O: O=[C]C1CCCC1C(=O)O + [OH]; 109.3

**O=C(O)C1CCCC1C(F)(F)F**

C-C: O=[C]O + FC(F)(F)C1[CH]CCC1; 90.0
C-H: O=C(O)[C]1CCCC1C(F)(F)F + [H]; 92.4
C-H: O=C(O)C1[CH]CCC1C(F)(F)F + [H]; 98.0
C-H: O=C(O)C1C[CH]CC1C(F)(F)F + [H]; 98.0
C-H: O=C(O)C1CC[CH]C1C(F)(F)F + [H]; 98.4
C-C: O=C(O)C1[CH]CCC1 + F[C](F)F; 98.9
C-H: O=C(O)C1CCC[C]1C(F)(F)F + [H]; 99.4
C-O: O=[C]C1CCCC1C(F)(F)F + [OH]; 109.6
O-H: [O]C(=O)C1CCCC1C(F)(F)F + [H]; 109.9
C-F: O=C(O)C1CCCC1[C](F)F + [F]; 127.9

**O=C(O)C1CCCC1C1CC1**

C-H: O=C(O)[C]1CCCC1C1CC1 + [H]; 89.4
C-C: O=[C]O + [CH]1CCCC1C1CC1; 90.4
C-H: O=C(O)C1CCC[C]1C1CC1 + [H]; 93.5
C-H: O=C(O)C1C[CH]CC1C1CC1 + [H]; 96.4
C-C: O=C(O)C1[CH]CCC1 + [CH]1CC1; 96.5
C-H: O=C(O)C1CC[CH]C1C1CC1 + [H]; 96.8
C-H: O=C(O)C1[CH]CCC1C1CC1 + [H]; 96.8
C-H: O=C(O)C1CCCC1[C]1CC1 + [H]; 106.5
C-H: O=C(O)C1CCCC1C1[CH]C1 + [H]; 108.9
O-H: [O]C(=O)C1CCCC1C1CC1 + [H]; 109.0
C-O: O=[C]C1CCCC1C1CC1 + [OH]; 109.2

**O=C(O)C1CCCC1F**

C-C: O=[C]O + FC1[CH]CCC1; 89.6
C-H: O=C(O)[C]1CCCC1F + [H]; 91.7
C-H: O=C(O)C1[CH]CCC1F + [H]; 97.2
C-H: O=C(O)C1C[CH]CC1F + [H]; 97.9
C-H: O=C(O)C1CC[CH]C1F + [H]; 98.4
C-H: O=C(O)C1CCC[C]1F + [H]; 99.9
C-O: O=[C]C1CCCC1F + [OH]; 109.6
O-H: [O]C(=O)C1CCCC1F + [H]; 110.2
C-F: O=C(O)C1[CH]CCC1 + [F]; 112.6